## Conformers (calculated, gas phase, atoms numbered as in the SMILES, hydrogens last, ±0.1 kcal/mol)

### C/N=C(\CC(F)(F)F)c1ccc(C)cc1

| conformer | shape | relative energy (kcal/mol) |
| --- | --- | --- |
| 1 | N2-C3-C4-C5 -85°; C3-C4-C5-F6 60°; N2-C3-C9-C10 -11° | 0.00 |
| 2 | N2-C3-C4-C5 95°; C3-C4-C5-F6 62°; N2-C3-C9-C10 -3° | 0.35 |
| 3 | N2-C3-C4-C5 -97°; C3-C4-C5-F6 178°; N2-C3-C9-C10 -175° | 0.38 |

### C/N=C(/CC(F)(F)F)c1ccc([N+](=O)[O-])cc1

| conformer | shape | relative energy (kcal/mol) |
| --- | --- | --- |
| 1 | N2-C3-C4-C5 -114°; C3-C4-C5-F6 53°; N2-C3-C9-C10 64°; C11-C12-N13-O14 -1° | 0.00 |
| 2 | N2-C3-C4-C5 -117°; C3-C4-C5-F6 51°; N2-C3-C9-C10 -114°; C11-C12-N13-O14 -178° | 0.02 |

### C/N=C(\CC(F)(F)F)c1ccc([N+](=O)[O-])cc1

| conformer | shape | relative energy (kcal/mol) |
| --- | --- | --- |
| 1 | N2-C3-C4-C5 85°; C3-C4-C5-F6 -180°; N2-C3-C9-C10 14°; C11-C12-N13-O14 0° | 0.00 |
| 2 | N2-C3-C4-C5 -97°; C3-C4-C5-F6 -62°; N2-C3-C9-C10 -173°; C11-C12-N13-O14 2° | 0.40 |
| 3 | N2-C3-C4-C5 92°; C3-C4-C5-F6 62°; N2-C3-C9-C10 -177°; C11-C12-N13-O14 0° | 0.40 |

### C/N=C(/CC(F)F)C(=O)O

| conformer | shape | relative energy (kcal/mol) |
| --- | --- | --- |
| 1 | N2-C3-C4-C5 -100°; C3-C4-C5-F6 -61°; N2-C3-C8-O9 38°; C3-C8-O10-H17 -179° | 0.00 |
| 2 | N2-C3-C4-C5 -108°; C3-C4-C5-F6 -58°; N2-C3-C8-O9 40°; C3-C8-O10-H17 -180° | 0.86 |
| 3 | N2-C3-C4-C5 -99°; C3-C4-C5-F6 63°; N2-C3-C8-O9 -29°; C3-C8-O10-H17 179° | 0.97 |
| 4 | N2-C3-C4-C5 -75°; C3-C4-C5-F6 -62°; N2-C3-C8-O9 -55°; C3-C8-O10-H17 -3° | 2.02 |
| 5 | N2-C3-C4-C5 -120°; C3-C4-C5-F6 -69°; N2-C3-C8-O9 -98°; C3-C8-O10-H17 7° | 4.05 |

### C/N=C(\CC(F)F)C(=O)O

| conformer | shape | relative energy (kcal/mol) |
| --- | --- | --- |
| 1 | N2-C3-C4-C5 -104°; C3-C4-C5-F6 61°; N2-C3-C8-O9 178°; C3-C8-O10-H17 1°; hydrogen bond O10-H···N2 1.97 Å | 0.00 |
| 2 | N2-C3-C4-C5 -83°; C3-C4-C5-F6 -51°; N2-C3-C8-O9 -175°; C3-C8-O10-H17 -1°; hydrogen bond O10-H···N2 1.96 Å | 1.32 |
| 3 | N2-C3-C4-C5 -85°; C3-C4-C5-F6 -179°; N2-C3-C8-O9 -174°; C3-C8-O10-H17 -1°; hydrogen bond O10-H···N2 1.97 Å | 3.16 |
| 4 | N2-C3-C4-C5 -102°; C3-C4-C5-F6 62°; N2-C3-C8-O9 172°; C3-C8-O10-H17 179° | 4.56 |
| 5 | N2-C3-C4-C5 96°; C3-C4-C5-F6 -65°; N2-C3-C8-O9 158°; C3-C8-O10-H17 179° | 6.19 |

### C/N=C(/CC(F)F)Oc1ccccc1

| conformer | shape | relative energy (kcal/mol) |
| --- | --- | --- |
| 1 | N2-C3-C4-C5 32°; C3-C4-C5-F6 70°; N2-C3-O8-C9 -131°; C3-O8-C9-C10 -149° | 0.00 |
| 2 | N2-C3-C4-C5 122°; C3-C4-C5-F6 -64°; N2-C3-O8-C9 -57°; C3-O8-C9-C10 -27° | 0.76 |
| 3 | N2-C3-C4-C5 -84°; C3-C4-C5-F6 179°; N2-C3-O8-C9 -150°; C3-O8-C9-C10 -121° | 0.86 |